Reaction enthalpies from bond strengths (calculated, isolated molecules, 298.15 K, bond dissociation enthalpies in kJ/mol, ±3 kJ/mol):

CS(=O)(=O)c1ccc2c(Br)c[nH]c2c1 + F (hydrogen fluoride) -> CS(=O)(=O)c1ccc2c(F)c[nH]c2c1 + Br (hydrogen bromide)
Broken: C-Br in CS(=O)(=O)c1ccc2c(Br)c[nH]c2c1 366.3, F-H in F (hydrogen fluoride) 570.3
Formed: C-F in CS(=O)(=O)c1ccc2c(F)c[nH]c2c1 532.4, Br-H in Br (hydrogen bromide) 364.7
ΔH = 936.6 - 897.1 = 39.5 kJ/mol